Calculated dissociation curves of CC(O)(O)[SiH3] and CN(C)C (trimethylamine), H···N (isolated molecules, molecules kept rigid in the shapes that they have in contact, zero with the same shapes far apart, from a machine-learned potential, ±0.004 eV)

distance (Å),energy (eV)
1.43,-0.131
1.63,-0.390
1.83,-0.446
2.03,-0.417
2.23,-0.359
2.53,-0.267
2.83,-0.192
3.33,-0.109
3.83,-0.065
4.83,-0.026
5.83,-0.011
7.83,-0.004